Conformers, calculated (gas phase, atoms numbered as in the SMILES, hydrogens last, from a machine-learned potential, ±0.004 eV)

**OCC[C@@H]1[C@@H](O)[C@H](Cl)C[C@H]1Cl**

| conformer | shape | energy above the lowest (eV) |
| --- | --- | --- |
| 1 | H12-O1-C2-C3 171°; O1-C2-C3-C4 64°; C2-C3-C4-C5 -75°; C4-C5-O6-H19 -66°; hydrogen bond O6-H···O1 1.95 Å | 0.000 |
| 2 | H12-O1-C2-C3 -71°; O1-C2-C3-C4 72°; C2-C3-C4-C5 -66°; C4-C5-O6-H19 174°; hydrogen bond O1-H···O6 1.91 Å | 0.014 |
| 3 | H12-O1-C2-C3 179°; O1-C2-C3-C4 -76°; C2-C3-C4-C5 40°; C4-C5-O6-H19 -78°; hydrogen bond O6-H···O1 2.12 Å | 0.101 |
| 4 | H12-O1-C2-C3 177°; O1-C2-C3-C4 56°; C2-C3-C4-C5 42°; C4-C5-O6-H19 177° | 0.103 |
| 5 | H12-O1-C2-C3 167°; O1-C2-C3-C4 -75°; C2-C3-C4-C5 -175°; C4-C5-O6-H19 -179° | 0.108 |

**COc1ccc(/C=C/C=N/C(F)(F)F)cc1**

| conformer | shape | energy above the lowest (eV) |
| --- | --- | --- |
| 1 | C1-O2-C3-C4 -180°; C5-C6-C7-C8 0°; C7-C8-C9-N10 -180°; C9-N10-C11-F12 0° | 0.000 |
| 2 | C1-O2-C3-C4 0°; C5-C6-C7-C8 0°; C7-C8-C9-N10 179°; C9-N10-C11-F12 121° | 0.007 |
| 3 | C1-O2-C3-C4 -180°; C5-C6-C7-C8 4°; C7-C8-C9-N10 -179°; C9-N10-C11-F12 58° | 0.041 |

**COc1ccc(/C=C/C=N\C(F)(F)F)cc1**

| conformer | shape | energy above the lowest (eV) |
| --- | --- | --- |
| 1 | C1-O2-C3-C4 180°; C5-C6-C7-C8 0°; C7-C8-C9-N10 180°; C9-N10-C11-F12 61° | 0.000 |
| 2 | C1-O2-C3-C4 -179°; C5-C6-C7-C8 -180°; C7-C8-C9-N10 180°; C9-N10-C11-F12 -179° | 0.006 |
| 3 | C1-O2-C3-C4 0°; C5-C6-C7-C8 175°; C7-C8-C9-N10 -30°; C9-N10-C11-F12 79° | 0.268 |